Computed positions (Å) and forces (kcal/mol/Å, ±0.2), distorted molecules. Atoms in the order of the SMILES, hydrogens last

O=[N+]([O-])/C=C\C[SiH3]

Energy above the relaxed shape: 75.4 kcal/mol

atom  x (Å)   y (Å)   z (Å)   Fx (kcal/mol/Å)  Fy (kcal/mol/Å)  Fz (kcal/mol/Å)
O1    -1.549  0.296   1.415   -99.4            142.2            -66.8
N2    -0.823  -0.388  1.989   -22.5            -104.0           77.9
O3    -1.113  -0.885  3.093   29.0             12.6             13.6
C4    0.035   -1.041  1.196   177.6            -163.5           -21.7
C5    0.313   -0.991  -0.160  61.1             -122.1           115.7
C6    -0.327  -0.113  -0.941  -24.4            29.4             -189.5
Si7   0.535   1.470   -1.095  47.0             70.8             -47.9
H8    0.642   -2.028  1.764   -45.5            78.1             -31.2
H9    1.074   -1.878  -0.597  -49.0            64.5             33.0
H10   -0.266  -0.528  -2.083  -3.8             23.6             52.0
H11   -1.348  0.019   -0.789  -37.5            7.6              15.4
H12   2.016   1.301   -1.739  -38.2            -3.0             24.9
H13   0.592   2.185   0.208   2.1              -6.1             -4.1
H14   -0.029  2.509   -2.180  3.7              -30.4            28.7

NC(=O)/C=C/[C@H](O)C1CCC1

Energy above the relaxed shape: 158.7 kcal/mol

atom  x (Å)   y (Å)   z (Å)   Fx (kcal/mol/Å)  Fy (kcal/mol/Å)  Fz (kcal/mol/Å)
N1    -0.209  -0.270  4.423   -34.6            1.3              208.2
C2    0.350   -0.565  3.354   127.1            -166.9           -141.9
O3    1.054   -1.753  3.145   -71.1            128.3            36.8
C4    0.108   0.341   2.212   -7.4             -46.3            66.6
C5    0.533   -0.129  1.047   4.4              86.3             -28.5
C6    0.316   0.868   -0.048  144.9            -110.2           -149.0
O7    -0.200  1.997   0.262   -123.1           139.5            -66.6
C8    -0.290  0.014   -1.339  -73.5            44.0             203.6
C9    -0.430  0.488   -2.666  -112.3           171.0            -38.1
C10   -0.380  -0.818  -3.267  119.9            -18.5            16.1
C11   0.442   -1.127  -1.831  -49.4            -45.0            -54.9
H12   0.108   -0.919  5.403   -34.9            63.0             -92.9
H13   -0.693  0.658   4.504   18.8             -37.7            8.4
H14   -0.549  1.138   2.604   10.8             4.4              -41.7
H15   1.289   -0.891  0.884   -15.4            -6.1             10.2
H16   1.474   1.162   -0.577  -46.5            -26.0            33.9
H17   -0.660  2.471   -0.724  48.4             -49.3            104.4
H18   -1.351  -0.161  -0.575  48.4             -10.4            -71.4
H19   0.241   1.355   -2.831  21.1             -28.8            -16.0
H20   -1.397  1.132   -2.906  25.9             -29.4            11.4
H21   0.317   -0.875  -4.088  -9.8             -11.9            -15.1
H22   -1.207  -1.428  -3.265  -45.1            -18.9            -8.2
H23   0.142   -2.074  -1.517  7.2              -36.4            24.2
H24   1.450   -0.967  -2.004  46.2             4.0              0.3

C[S@](=O)COCOC[N+](=O)[O-]

Energy above the relaxed shape: 173.9 kcal/mol

atom  x (Å)   y (Å)   z (Å)   Fx (kcal/mol/Å)  Fy (kcal/mol/Å)  Fz (kcal/mol/Å)
C1    -2.630  1.156   1.106   347.7            170.7            103.1
S2    -1.453  1.672   -0.501  -30.9            86.4             144.4
O3    -1.481  0.463   -1.193  11.6             -117.8           -89.2
C4    0.128   1.672   0.526   18.5             77.2             -111.4
O5    0.491   0.617   1.166   -44.1            11.1             145.8
C6    0.461   -0.630  0.741   315.1            78.1             128.1
O7    1.483   -0.515  -0.189  62.2             -31.3            -74.0
C8    1.328   -1.038  -1.472  33.4             95.9             11.8
N9    1.339   -2.376  -1.534  111.0            -243.7           85.3
O10   1.634   -3.117  -2.456  -23.1            45.5             -85.3
O11   1.451   -3.007  -0.444  -41.6            43.1             29.2
H12   -2.402  2.169   1.816   -23.8            -51.1            -41.9
H13   -3.412  1.234   0.765   -335.4           1.9              -131.4
H14   -2.089  0.532   1.645   34.1             -90.9            38.8
H15   0.852   1.681   -0.402  -22.3            23.8             27.7
H16   0.244   2.576   1.181   -7.8             -16.2            -20.3
H17   -0.263  -1.001  0.422   -270.4           -126.3           -113.5
H18   0.942   -1.135  1.629   -26.0            -9.6             -24.6
H19   0.365   -0.923  -1.695  -95.1            47.0             -44.7
H20   2.042   -0.686  -2.250  -12.9            6.2              21.8